Conformers, calculated (gas phase, atoms numbered as in the SMILES, hydrogens last, ±0.1 kcal/mol)

C=C[C@@H](N)OC(=O)CCC(C)=O

conformer	shape	ΔE (kcal/mol)
1	C1-C2-C3-N4 124°; C2-C3-N4-H17 -180°; C2-C3-O5-C6 166°; C3-O5-C6-O7 2°; O5-C6-C8-C9 170°	0.00
2	C1-C2-C3-N4 -122°; C2-C3-N4-H17 60°; C2-C3-O5-C6 166°; C3-O5-C6-O7 4°; O5-C6-C8-C9 27°	0.29
3	C1-C2-C3-N4 -137°; C2-C3-N4-H17 -177°; C2-C3-O5-C6 163°; C3-O5-C6-O7 1°; O5-C6-C8-C9 -36°	0.35
4	C1-C2-C3-N4 135°; C2-C3-N4-H17 179°; C2-C3-O5-C6 85°; C3-O5-C6-O7 4°; O5-C6-C8-C9 176°	0.93
5	C1-C2-C3-N4 131°; C2-C3-N4-H17 -179°; C2-C3-O5-C6 165°; C3-O5-C6-O7 7°; O5-C6-C8-C9 24°	0.96

COC(=O)[C@@H]1C[C@@H]2CSC[C@@H]2[C@@H](COc2ccccc2)C[C@H]1Cl

conformer	shape	ΔE (kcal/mol)
1	C1-O2-C3-O4 0°; O2-C3-C5-C6 -99°; C11-C12-C13-O14 67°; C12-C13-O14-C15 -180°; C13-O14-C15-C16 179°	0.00
2	C1-O2-C3-O4 0°; O2-C3-C5-C6 -97°; C11-C12-C13-O14 -169°; C12-C13-O14-C15 -180°; C13-O14-C15-C16 -1°	0.16
3	C1-O2-C3-O4 0°; O2-C3-C5-C6 -96°; C11-C12-C13-O14 -55°; C12-C13-O14-C15 -179°; C13-O14-C15-C16 -1°	0.40
4	C1-O2-C3-O4 -2°; O2-C3-C5-C6 79°; C11-C12-C13-O14 -55°; C12-C13-O14-C15 180°; C13-O14-C15-C16 -179°	1.14

COC(=O)[C@@H]1C[C@@H]2CSC[C@@H]2[C@H](COc2ccccc2)C[C@H]1Cl

conformer	shape	ΔE (kcal/mol)
1	C1-O2-C3-O4 0°; O2-C3-C5-C6 -85°; C11-C12-C13-O14 47°; C12-C13-O14-C15 72°; C13-O14-C15-C16 -171°	0.00
2	C1-O2-C3-O4 -1°; O2-C3-C5-C6 84°; C11-C12-C13-O14 47°; C12-C13-O14-C15 72°; C13-O14-C15-C16 -172°	1.31
3	C1-O2-C3-O4 -1°; O2-C3-C5-C6 -77°; C11-C12-C13-O14 52°; C12-C13-O14-C15 -179°; C13-O14-C15-C16 0°	1.61
4	C1-O2-C3-O4 0°; O2-C3-C5-C6 -96°; C11-C12-C13-O14 72°; C12-C13-O14-C15 -176°; C13-O14-C15-C16 -3°	2.95

COC(=O)[C@@H]1C[C@@H]2CSC[C@H]2[C@H](COc2ccccc2)C[C@@H]1Cl

conformer	shape	ΔE (kcal/mol)
1	C1-O2-C3-O4 4°; O2-C3-C5-C6 -175°; C11-C12-C13-O14 177°; C12-C13-O14-C15 179°; C13-O14-C15-C16 -179°	0.00
2	C1-O2-C3-O4 -3°; O2-C3-C5-C6 11°; C11-C12-C13-O14 -58°; C12-C13-O14-C15 178°; C13-O14-C15-C16 3°	0.94
3	C1-O2-C3-O4 3°; O2-C3-C5-C6 -122°; C11-C12-C13-O14 172°; C12-C13-O14-C15 -180°; C13-O14-C15-C16 179°	1.09
4	C1-O2-C3-O4 3°; O2-C3-C5-C6 -123°; C11-C12-C13-O14 173°; C12-C13-O14-C15 -75°; C13-O14-C15-C16 170°	1.59
5	C1-O2-C3-O4 3°; O2-C3-C5-C6 -123°; C11-C12-C13-O14 72°; C12-C13-O14-C15 -180°; C13-O14-C15-C16 179°	1.77

COC(=O)[C@@H]1C[C@H]2CSC[C@@H]2[C@@H](COc2ccccc2)C[C@@H]1Cl

conformer	shape	ΔE (kcal/mol)
1	C1-O2-C3-O4 -3°; O2-C3-C5-C6 21°; C11-C12-C13-O14 63°; C12-C13-O14-C15 -179°; C13-O14-C15-C16 178°	0.00
2	C1-O2-C3-O4 0°; O2-C3-C5-C6 -47°; C11-C12-C13-O14 58°; C12-C13-O14-C15 -177°; C13-O14-C15-C16 -3°	0.08
3	C1-O2-C3-O4 2°; O2-C3-C5-C6 -177°; C11-C12-C13-O14 58°; C12-C13-O14-C15 -178°; C13-O14-C15-C16 177°	0.15
4	C1-O2-C3-O4 5°; O2-C3-C5-C6 -169°; C11-C12-C13-O14 -69°; C12-C13-O14-C15 179°; C13-O14-C15-C16 -178°	0.91
5	C1-O2-C3-O4 1°; O2-C3-C5-C6 -100°; C11-C12-C13-O14 172°; C12-C13-O14-C15 70°; C13-O14-C15-C16 16°	1.03

[N-]=[N+]=NC(=O)CCCl

conformer	shape	ΔE (kcal/mol)
1	N2-N3-C4-O5 0°; N3-C4-C6-C7 180°; C4-C6-C7-Cl8 180°	0.00
2	N2-N3-C4-O5 0°; N3-C4-C6-C7 -153°; C4-C6-C7-Cl8 71°	0.18
3	N2-N3-C4-O5 2°; N3-C4-C6-C7 49°; C4-C6-C7-Cl8 60°	0.56